**Bond strengths, computed (gas phase, 298.15 K, machine-learned potential, ±2 kJ/mol)**

**CC(C)(C)C1CC(Cl)OC1=O**

| bond | radicals formed | bond dissociation enthalpy (kJ/mol) |
| --- | --- | --- |
| C-H | [CH2]C(C)(C)C1CC(Cl)OC1=O + [H] (hydrogen atom) | 426.4 |
| C-H | CC(C)(C)C1[CH]C(Cl)OC1=O + [H] (hydrogen atom) | 413.3 |
| C-H | CC(C)(C)C1C[C](Cl)OC1=O + [H] (hydrogen atom) | 408.9 |
| C-H | CC(C)(C)[C]1CC(Cl)OC1=O + [H] (hydrogen atom) | 385.0 |
| C-C | [CH3] (methyl radical) + C[C](C)C1CC(Cl)OC1=O | 363.6 |
| C-Cl | CC(C)(C)C1C[CH]OC1=O + [Cl] (chlorine atom) | 350.2 |
| C-C | C[C](C)C (tert-butyl radical) + O=C1[CH]CC(Cl)O1 | 345.3 |

**CC(C)(C)C1CC(F)OC1=O**

| bond | radicals formed | bond dissociation enthalpy (kJ/mol) |
| --- | --- | --- |
| C-F | CC(C)(C)C1C[CH]OC1=O + [F] (fluorine atom) | 493.3 |
| C-H | [CH2]C(C)(C)C1CC(F)OC1=O + [H] (hydrogen atom) | 429.9 |
| C-H | CC(C)(C)C1C[C](F)OC1=O + [H] (hydrogen atom) | 425.7 |
| C-H | CC(C)(C)C1[CH]C(F)OC1=O + [H] (hydrogen atom) | 419.8 |
| C-H | CC(C)(C)[C]1CC(F)OC1=O + [H] (hydrogen atom) | 384.8 |
| C-C | [CH3] (methyl radical) + C[C](C)C1CC(F)OC1=O | 363.4 |
| C-C | C[C](C)C (tert-butyl radical) + O=C1[CH]CC(F)O1 | 343.9 |

**CC(C)(C)C1CC(N)OC1=O**

| bond | radicals formed | bond dissociation enthalpy (kJ/mol) |
| --- | --- | --- |
| N-H | CC(C)(C)C1CC([NH])OC1=O + [H] (hydrogen atom) | 434.8 |
| C-H | [CH2]C(C)(C)C1CC(N)OC1=O + [H] (hydrogen atom) | 426.1 |
| C-H | CC(C)(C)C1[CH]C(N)OC1=O + [H] (hydrogen atom) | 414.3 |
| C-H | CC(C)(C)C1C[C](N)OC1=O + [H] (hydrogen atom) | 402.5 |
| C-H | CC(C)(C)[C]1CC(N)OC1=O + [H] (hydrogen atom) | 384.4 |
| C-N | CC(C)(C)C1C[CH]OC1=O + [NH2] (amino radical) | 383.7 |
| C-C | [CH3] (methyl radical) + C[C](C)C1CC(N)OC1=O | 363.3 |
| C-C | C[C](C)C (tert-butyl radical) + NC1C[CH]C(=O)O1 | 341.9 |

**CC(C)(C)C1CC(O)OC1=O**

| bond | radicals formed | bond dissociation enthalpy (kJ/mol) |
| --- | --- | --- |
| O-H | CC(C)(C)C1CC([O])OC1=O + [H] (hydrogen atom) | 449.6 |
| C-H | [CH2]C(C)(C)C1CC(O)OC1=O + [H] (hydrogen atom) | 426.4 |
| C-O | CC(C)(C)C1C[CH]OC1=O + [OH] (hydroxyl radical) | 422.2 |
| C-H | CC(C)(C)C1[CH]C(O)OC1=O + [H] (hydrogen atom) | 420.4 |
| C-H | CC(C)(C)C1C[C](O)OC1=O + [H] (hydrogen atom) | 408.4 |
| C-H | CC(C)(C)[C]1CC(O)OC1=O + [H] (hydrogen atom) | 384.3 |
| C-C | [CH3] (methyl radical) + C[C](C)C1CC(O)OC1=O | 363.1 |
| C-C | C[C](C)C (tert-butyl radical) + O=C1[CH]CC(O)O1 | 342.4 |

**CC(C)(C)C1CC(S(C)(=O)=O)OC1=O**

| bond | radicals formed | bond dissociation enthalpy (kJ/mol) |
| --- | --- | --- |
| C-H | [CH2]S(=O)(=O)C1CC(C(C)(C)C)C(=O)O1 + [H] (hydrogen atom) | 438.7 |
| C-H | [CH2]C(C)(C)C1CC(S(C)(=O)=O)OC1=O + [H] (hydrogen atom) | 426.1 |
| C-H | CC(C)(C)C1C[C](S(C)(=O)=O)OC1=O + [H] (hydrogen atom) | 412.8 |
| C-H | CC(C)(C)C1[CH]C(S(C)(=O)=O)OC1=O + [H] (hydrogen atom) | 411.9 |
| C-H | CC(C)(C)[C]1CC(S(C)(=O)=O)OC1=O + [H] (hydrogen atom) | 382.1 |
| C-C | [CH3] (methyl radical) + C[C](C)C1CC(S(C)(=O)=O)OC1=O | 366.6 |
| C-C | C[C](C)C (tert-butyl radical) + CS(=O)(=O)C1C[CH]C(=O)O1 | 344.4 |
| C-S | CC(C)(C)C1CC([S](=O)=O)OC1=O + [CH3] (methyl radical) | 304.3 |
| C-S | CC(C)(C)C1C[CH]OC1=O + C[S](=O)=O | 289.4 |

**CC(C)(C)C1CC(S)C(=O)O1**

| bond | radicals formed | bond dissociation enthalpy (kJ/mol) |
| --- | --- | --- |
| C-H | [CH2]C(C)(C)C1CC(S)C(=O)O1 + [H] (hydrogen atom) | 425.9 |
| C-H | CC(C)(C)C1[CH]C(S)C(=O)O1 + [H] (hydrogen atom) | 411.5 |
| C-H | CC(C)(C)[C]1CC(S)C(=O)O1 + [H] (hydrogen atom) | 404.2 |
| S-H | CC(C)(C)C1CC([S])C(=O)O1 + [H] (hydrogen atom) | 370.9 |
| C-C | [CH3] (methyl radical) + C[C](C)C1CC(S)C(=O)O1 | 367.6 |
| C-C | C[C](C)C (tert-butyl radical) + O=C1O[CH]CC1S | 367.1 |
| C-H | CC(C)(C)C1C[C](S)C(=O)O1 + [H] (hydrogen atom) | 350.1 |
| C-S | CC(C)(C)C1C[CH]C(=O)O1 + [SH] (sulfanyl radical) | 286.3 |

**CC(C)(C)C1CCC(=O)O1**

| bond | radicals formed | bond dissociation enthalpy (kJ/mol) |
| --- | --- | --- |
| C-H | [CH2]C(C)(C)C1CCC(=O)O1 + [H] (hydrogen atom) | 426.0 |
| C-H | CC(C)(C)C1[CH]CC(=O)O1 + [H] (hydrogen atom) | 410.6 |
| C-H | CC(C)(C)[C]1CCC(=O)O1 + [H] (hydrogen atom) | 401.0 |
| C-H | CC(C)(C)C1C[CH]C(=O)O1 + [H] (hydrogen atom) | 397.6 |
| C-C | [CH3] (methyl radical) + C[C](C)C1CCC(=O)O1 | 367.9 |
| C-C | C[C](C)C (tert-butyl radical) + O=C1CC[CH]O1 | 362.5 |

**CC(C)C1CC(Br)OC1=O**

| bond | radicals formed | bond dissociation enthalpy (kJ/mol) |
| --- | --- | --- |
| C-H | [CH2]C(C)C1CC(Br)OC1=O + [H] (hydrogen atom) | 424.0 |
| C-H | CC(C)C1C[C](Br)OC1=O + [H] (hydrogen atom) | 411.0 |
| C-H | CC(C)C1[CH]C(Br)OC1=O + [H] (hydrogen atom) | 409.1 |
| C-H | C[C](C)C1CC(Br)OC1=O + [H] (hydrogen atom) | 406.3 |
| C-H | CC(C)[C]1CC(Br)OC1=O + [H] (hydrogen atom) | 384.4 |
| C-C | [CH3] (methyl radical) + C[CH]C1CC(Br)OC1=O | 372.7 |
| C-C | C[CH]C (isopropyl radical) + O=C1[CH]CC(Br)O1 | 352.1 |
| C-Br | CC(C)C1C[CH]OC1=O + [Br] (bromine atom) | 288.7 |